Conformers of CC(=O)c1nc(C(=O)Nc2nccc3nnccc23)cnc1C=O, computed (gas phase, atoms numbered as in the SMILES, hydrogens last, ±0.004 eV):

conformer: shape, relative energy (eV)
- 1: C1-C2-C4-N5 75°; N5-C6-C7-O8 -175°; C6-C7-N9-C10 -165°; C7-N9-C10-N11 130°; N21-C22-C23-O24 -163°, 0.000
- 2: C1-C2-C4-N5 -10°; N5-C6-C7-O8 -174°; C6-C7-N9-C10 -165°; C7-N9-C10-N11 131°; N21-C22-C23-O24 -46°, 0.055
- 3: C1-C2-C4-N5 -94°; N5-C6-C7-O8 -179°; C6-C7-N9-C10 -180°; C7-N9-C10-N11 -28°; N21-C22-C23-O24 176°; hydrogen bond N9-H···N5 2.10 Å, 0.152
- 4: C1-C2-C4-N5 -86°; N5-C6-C7-O8 -178°; C6-C7-N9-C10 180°; C7-N9-C10-N11 -29°; N21-C22-C23-O24 171°; hydrogen bond N9-H···N5 2.11 Å, 0.152